Computed reaction energies (gas phase, 298.15 K, ±1.8 kJ/mol):

reaction: type | heat of reaction (kJ/mol) | ΔG (kJ/mol)
- NC(Cl)C=O + Cl (hydrogen chloride) ⇌ NCC=O + ClCl (chlorine): reverse of the chlorination of a saturated carbon | 135.6 | 132.1
- NCC(O)O ⇌ NCC=O + O (water): reverse of the hydration of the carbonyl group | 41.9 | -8.5